**Computed isomers (isolated molecules, 298.15 K)**

**C15H23N3O2 (±4 kJ/mol)**

isomer: relative enthalpy (kJ/mol)
- CN(C)c1cc(NC(=O)[C@@H]2CCCCNC2)ccc1O: 12
- Cc1ncccc1O[C@@H]1C[C@](/C=N/O)(N(C)C)C[C@H]1C: 208
- CO[C@@H]1Cc2nccnc2[C@@H](OC[C@H]2CCCCN2)C1: 81
- O=C(Nc1ccn[nH]1)[C@@H]1CC[C@@H]2CCCC[C@H]2CCO1: 0

**C5H8F3NO2S (±0.9 kJ/mol)**

- CO/C(CS)=N\COC(F)(F)F: 12
- CO/C(CS)=N/COC(F)(F)F: 0

**C10H8F4O (±1 kJ/mol)**

- O[C@@H](/C=C\c1ccc(F)cc1)C(F)(F)F: 6
- O[C@@H](/C=C/c1ccc(F)cc1)C(F)(F)F: 0

**C13H10N8O2S (±1.4 kJ/mol)**

- N#CN(C(=O)c1ncns1)[C@@H]1CC[C@H]1Oc1n[nH]c2ncncc12: 0
- N#CN(C(=O)c1ncns1)[C@@H]1CC[C@@H]1Oc1n[nH]c2ncncc12: 8

**C15H18ClN (±1.1 kJ/mol)**

- C=C[C@@H](N/C=C/c1ccc(Cl)cc1)C1CCC1: 0
- C=C[C@@H](N/C=C\c1ccc(Cl)cc1)C1CCC1: 1

**C13H14N4O4S (±1.3 kJ/mol)**

- CO[C@@]1(Oc2ccnc3cncnc23)SCNC[C@@H]1C(=O)O: 1
- CO[C@@]1(Oc2ccnc3cncnc23)SCNC[C@H]1C(=O)O: 0

**C7H11NO2S (±0.9 kJ/mol)**

- CC(=O)NC/C=C/C(=O)CS: 1
- CC(=O)NC/C=C\C(=O)CS: 0

**C6H14OSSi (±0.8 kJ/mol)**

- CS[C@@H]1O[C@H]1[Si](C)(C)C: 0
- CS[C@@H]1O[C@@H]1[Si](C)(C)C: 4